**Computed conformers (gas phase, atoms numbered as in the SMILES, hydrogens last, ±0.4 kJ/mol)**

ClC[C@@H]1COOO1:

conformer: shape; relative energy (kJ/mol)
1: Cl1-C2-C3-C4 -65°; 0.00
2: Cl1-C2-C3-C4 -72°; 2.74
3: Cl1-C2-C3-C4 -176°; 6.05
4: Cl1-C2-C3-C4 48°; 9.34

12
ClC[C@@H]1COOO1 conformer 1, 0.00 kJ/mol
Cl 1.413 -0.522 -2.042
C 0.679 0.718 -0.991
C 0.449 0.134 0.386
C -0.581 -1.017 0.388
O -1.566 -0.586 1.313
O -1.551 0.827 1.088
O -0.140 1.113 1.235
H -0.262 1.025 -1.438
H 1.363 1.559 -0.948
H 1.391 -0.148 0.853
H -1.010 -1.148 -0.606
H -0.186 -1.956 0.762

12
ClC[C@@H]1COOO1 conformer 2, 2.74 kJ/mol
Cl -0.911 -1.152 2.152
C -0.737 0.329 1.176
C -0.498 -0.046 -0.270
C 0.901 -0.624 -0.530
O 1.632 0.510 -0.956
O 0.684 1.097 -1.843
O -0.502 1.181 -1.002
H -1.651 0.904 1.286
H 0.104 0.896 1.565
H -1.278 -0.713 -0.638
H 0.881 -1.381 -1.312
H 1.375 -1.002 0.371

12
ClC[C@@H]1COOO1 conformer 3, 6.05 kJ/mol
Cl 1.505 1.405 1.993
C 0.310 0.293 1.293
C 0.159 0.518 -0.194
C -0.951 -0.385 -0.783
O -0.283 -1.158 -1.764
O 1.030 -1.261 -1.188
O 1.317 0.123 -0.916
H 0.645 -0.723 1.483
H -0.635 0.469 1.801
H 0.014 1.572 -0.419
H -1.380 -1.027 -0.011
H -1.731 0.173 -1.294

12
ClC[C@@H]1COOO1 conformer 4, 9.34 kJ/mol
Cl 2.207 -0.190 -0.866
C 1.295 0.532 0.476
C -0.201 0.405 0.305
C -0.731 -0.995 -0.075
O -1.264 -0.812 -1.375
O -1.758 0.532 -1.282
O -0.598 1.223 -0.786
H 1.577 1.579 0.533
H 1.602 0.030 1.390
H -0.683 0.752 1.223
H 0.059 -1.737 -0.164
H -1.505 -1.319 0.619

CC(=O)OOC(=O)CC(=O)O:

conformer: shape | relative energy (kJ/mol)
1: C1-C2-O4-O5 -180°; C2-O4-O5-C6 78°; O4-O5-C6-O7 2°; O5-C6-C8-C9 -154°; C6-C8-C9-O10 159°; hydrogen bond O11-H···O7 1.81 Å | 0.00
2: C1-C2-O4-O5 -178°; C2-O4-O5-C6 81°; O4-O5-C6-O7 -3°; O5-C6-C8-C9 -86°; C6-C8-C9-O10 2° | 0.13
3: C1-C2-O4-O5 176°; C2-O4-O5-C6 80°; O4-O5-C6-O7 2°; O5-C6-C8-C9 -154°; C6-C8-C9-O10 159°; hydrogen bond O11-H···O7 1.81 Å | 0.31
4: C1-C2-O4-O5 178°; C2-O4-O5-C6 -78°; O4-O5-C6-O7 -3°; O5-C6-C8-C9 160°; C6-C8-C9-O10 112° | 0.82
5: C1-C2-O4-O5 -178°; C2-O4-O5-C6 80°; O4-O5-C6-O7 -1°; O5-C6-C8-C9 -58°; C6-C8-C9-O10 134° | 2.19

17
CC(=O)OOC(=O)CC(=O)O conformer 1, 0.00 kJ/mol
C -2.086 -2.578 -1.005
C -0.806 -1.870 -0.691
O 0.135 -1.685 -1.395
O -0.888 -1.410 0.613
O 0.315 -0.718 0.963
C 0.318 0.530 0.431
O -0.581 0.995 -0.213
C 1.627 1.187 0.762
C 1.620 2.713 0.816
O 2.469 3.299 1.423
O 0.673 3.346 0.124
H -2.863 -1.834 -1.168
H -1.944 -3.161 -1.908
H -2.388 -3.216 -0.179
H 2.324 0.897 -0.029
H 2.029 0.810 1.697
H 0.047 2.696 -0.240

17
CC(=O)OOC(=O)CC(=O)O conformer 2, 0.13 kJ/mol
C 3.125 -1.775 0.315
C 2.181 -0.748 -0.230
O 2.105 -0.340 -1.346
O 1.356 -0.343 0.799
O 0.396 0.599 0.319
C -0.641 -0.057 -0.289
O -0.707 -1.234 -0.453
C -1.657 0.974 -0.702
C -2.601 1.276 0.436
O -2.544 0.802 1.535
O -3.535 2.164 0.052
H 2.666 -2.753 0.185
H 4.047 -1.735 -0.255
H 3.315 -1.617 1.372
H -2.225 0.581 -1.542
H -1.174 1.899 -1.013
H -4.106 2.310 0.817

17
CC(=O)OOC(=O)CC(=O)O conformer 3, 0.31 kJ/mol
C -1.827 -2.861 0.823
C -1.401 -1.613 0.114
O -2.057 -0.660 -0.160
O -0.062 -1.741 -0.213
O 0.358 -0.608 -0.981
C 0.599 0.453 -0.171
O 0.516 0.425 1.026
C 0.947 1.639 -1.023
C 1.818 2.709 -0.368
O 2.449 3.469 -1.043
O 1.797 2.785 0.962
H -2.552 -2.590 1.584
H -2.306 -3.517 0.099
H -0.981 -3.376 1.265
H -0.001 2.114 -1.286
H 1.418 1.330 -1.951
H 1.283 2.040 1.323

17
CC(=O)OOC(=O)CC(=O)O conformer 4, 0.82 kJ/mol
C -3.307 1.191 -0.487
C -1.898 1.205 0.017
O -1.065 2.041 -0.141
O -1.685 0.030 0.713
O -0.337 -0.019 1.186
C 0.512 -0.353 0.161
O 0.173 -0.619 -0.948
C 1.918 -0.273 0.698
C 2.863 -1.066 -0.167
O 3.731 -0.598 -0.848
O 2.620 -2.384 -0.065
H -3.368 0.494 -1.321
H -3.562 2.189 -0.824
H -3.992 0.859 0.288
H 1.944 -0.641 1.722
H 2.220 0.771 0.687
H 3.230 -2.826 -0.668

CN(CB(O)O)C(=O)C[C@@H]1CO1:

1: C1-N2-C3-B4 104°; N2-C3-B4-O5 -123°; C3-B4-O5-H18 -178°; C3-B4-O6-H19 1°; C1-N2-C7-O8 -171°; hydrogen bond O6-H···O8 1.82 Å | 0.00
2: C1-N2-C3-B4 108°; N2-C3-B4-O5 56°; C3-B4-O5-H18 2°; C3-B4-O6-H19 -177°; C1-N2-C7-O8 -176°; hydrogen bond O5-H···O8 1.82 Å | 3.04
3: C1-N2-C3-B4 114°; N2-C3-B4-O5 -124°; C3-B4-O5-H18 -178°; C3-B4-O6-H19 1°; C1-N2-C7-O8 178°; hydrogen bond O6-H···O8 1.83 Å | 6.75

O=C(C/C=N/O)Nc1cnco1:

1: O1-C2-C3-C4 135°; C2-C3-C4-N5 95°; C4-N5-O6-H16 -177°; O1-C2-N7-C8 1°; C2-N7-C8-C9 0° | 0.00
2: O1-C2-C3-C4 65°; C2-C3-C4-N5 121°; C4-N5-O6-H16 -180°; O1-C2-N7-C8 -1°; C2-N7-C8-C9 -1° | 4.74

19
O=C(C/C=N/O)Nc1cnco1 conformer 1, 0.00 kJ/mol
O -1.323 1.896 0.399
C -1.043 0.834 -0.114
C -1.767 0.278 -1.333
C -0.837 -0.264 -2.368
N -0.577 -1.512 -2.361
O 0.353 -1.833 -3.352
N -0.071 0.007 0.375
C 0.661 0.296 1.510
C 0.709 1.306 2.409
N 1.697 0.994 3.346
C 2.162 -0.140 2.969
O 1.582 -0.646 1.843
H -2.371 1.088 -1.734
H -2.428 -0.520 -0.994
H -0.356 0.398 -3.083
H 0.428 -2.787 -3.274
H 0.120 -0.862 -0.097
H 0.125 2.203 2.443
H 2.937 -0.736 3.415

19
O=C(C/C=N/O)Nc1cnco1 conformer 2, 4.74 kJ/mol
O 0.168 1.607 0.806
C 0.579 0.698 0.117
C 1.963 0.105 0.293
C 2.059 -0.562 1.626
N 2.350 -1.800 1.666
O 2.390 -2.256 2.987
N -0.179 0.119 -0.864
C -1.475 0.511 -1.139
C -2.345 1.422 -0.648
N -3.528 1.321 -1.385
C -3.305 0.390 -2.239
O -2.062 -0.167 -2.161
H 2.666 0.937 0.248
H 2.214 -0.613 -0.486
H 1.866 0.008 2.530
H 2.615 -3.183 2.884
H 0.186 -0.654 -1.390
H -2.207 2.120 0.153
H -3.957 -0.003 -2.997

O=C(C/C=N\O)Nc1cnco1:

1: O1-C2-C3-C4 115°; C2-C3-C4-N5 87°; C4-N5-O6-H16 176°; O1-C2-N7-C8 -2°; C2-N7-C8-C9 2°; hydrogen bond N7-H···O6 2.02 Å | 0.00
2: O1-C2-C3-C4 -12°; C2-C3-C4-N5 -178°; C4-N5-O6-H16 -180°; O1-C2-N7-C8 -1°; C2-N7-C8-C9 0° | 9.31

19
O=C(C/C=N\O)Nc1cnco1 conformer 1, 0.00 kJ/mol
O -2.232 0.105 0.225
C -1.170 -0.480 0.233
C -1.056 -1.997 0.169
C -0.390 -2.463 -1.091
N 0.863 -2.601 -1.286
O 1.601 -2.230 -0.140
N 0.033 0.164 0.301
C 0.140 1.540 0.324
C -0.717 2.586 0.322
N 0.041 3.759 0.353
C 1.261 3.362 0.372
O 1.417 2.007 0.357
H -0.486 -2.351 1.028
H -2.068 -2.385 0.218
H -0.992 -2.716 -1.954
H 2.501 -2.440 -0.402
H 0.882 -0.384 0.270
H -1.788 2.576 0.301
H 2.161 3.947 0.398

19
O=C(C/C=N\O)Nc1cnco1 conformer 2, 9.31 kJ/mol
O -1.317 -0.581 -0.724
C -0.350 -0.387 -0.019
C 0.061 -1.286 1.127
C -1.003 -2.274 1.471
N -0.919 -3.123 2.417
O 0.312 -2.996 3.084
N 0.488 0.679 -0.213
C 0.319 1.598 -1.231
C -0.561 1.789 -2.240
N -0.166 2.934 -2.936
C 0.885 3.346 -2.327
O 1.258 2.580 -1.260
H 0.976 -1.816 0.849
H 0.319 -0.694 2.007
H -1.915 -2.301 0.892
H 0.251 -3.679 3.755
H 1.281 0.809 0.392
H -1.419 1.205 -2.503
H 1.501 4.199 -2.541

CCOc1nnccc1C(=O)[C@@H]1CNC[C@@H](OC(F)(F)F)[C@H]1C:

1: C1-C2-O3-C4 -178°; C2-O3-C4-N5 -4°; C8-C9-C10-O11 -35°; C9-C10-C12-C13 -100°; C15-C16-O17-C18 -104°; C10 on C12 equatorial; O17 on C16 axial; C23 on C22 equatorial | 0.00
2: C1-C2-O3-C4 -179°; C2-O3-C4-N5 0°; C8-C9-C10-O11 -32°; C9-C10-C12-C13 -50°; C15-C16-O17-C18 -104°; C10 on C12 axial; O17 on C16 equatorial; C23 on C22 axial | 0.89
3: C1-C2-O3-C4 180°; C2-O3-C4-N5 1°; C8-C9-C10-O11 -137°; C9-C10-C12-C13 -119°; C15-C16-O17-C18 -102°; C10 on C12 equatorial; O17 on C16 axial; C23 on C22 equatorial | 13.32
4: C1-C2-O3-C4 81°; C2-O3-C4-N5 3°; C8-C9-C10-O11 25°; C9-C10-C12-C13 -97°; C15-C16-O17-C18 -104° | 13.92
5: C1-C2-O3-C4 178°; C2-O3-C4-N5 1°; C8-C9-C10-O11 -43°; C9-C10-C12-C13 104°; C15-C16-O17-C18 -103°; C10 on C12 equatorial; O17 on C16 axial; C23 on C22 equatorial | 16.01